Computed enthalpies of isomers (gas phase, 298.15 K)

**C7H18N4 (±0.9 kJ/mol)**

isomer: enthalpy above the lowest of these (kJ/mol)
CN(C)[C@H]1C[C@@H](CN)[C@@H]1NN: 0
CN(C)[C@H]1C[C@@H](CN)[C@H]1NN: 3
CN(C)[C@H]1C[C@H](CN)[C@@H]1NN: 5
CN(C)[C@H]1C[C@H](CN)[C@H]1NN: 8

**C12H15NS (±1 kJ/mol)**

C=CC[C@H](C=C)N/C=C\c1cccs1: 0
C=CC[C@H](C=C)N/C=C/c1cccs1: 1

**C13H13NO (±3 kJ/mol)**

Nc1ccc(Cc2cccc(O)c2)cc1: 0
COc1cccc(Cc2ccncc2)c1: 72
NC/C=C/c1cccc(-c2ccco2)c1: 127
CC#C/C=C/c1cccc(NC(C)=O)c1: 155
C#CCc1cccc(/C=C\NC(C)=O)c1: 173
C#CC/C=C/c1cccc(NC(C)=O)c1: 183